Proton affinities, computed (gas phase, 298.15 K, ±2 kJ/mol)

C#CCCN(C)C(C)=O

ion formed	atom	proton affinity (kJ/mol)
C#CCCN(C)C(C)=[OH+]	O	919

C#CCN(C)C(=O)CBr

ion formed	atom	proton affinity (kJ/mol)
C#CCN(C)C(=[OH+])CBr	O	894

C#CCN(C)C(=O)CC

ion formed	atom	proton affinity (kJ/mol)
C#CCN(C)C(=[OH+])CC	O	913